Effects of one substituent, calculated (gas phase, 298.15 K, machine-learned potential, ±0.5 kcal/mol)

Bond dissociation enthalpy

substituent: molecule | product | bond dissociation enthalpy (kcal/mol)
bromo: COC(=O)C(C)(C)CBr | [CH2]C(C)(CBr)C(=O)OC + [H] | 102.6
ethynyl: C#CCC(C)(C)C(=O)OC | C#CCC([CH2])(C)C(=O)OC + [H] | 102.6
dimethylamino: COC(=O)C(C)(C)CN(C)C | [CH2]C(C)(CN(C)C)C(=O)OC + [H] | 102.4
vinyl: C=CCC(C)(C)C(=O)OC | [CH2]C(C)(CC=C)C(=O)OC + [H] | 102.3
trifluoromethyl: COC(=O)C(C)(C)CC(F)(F)F | [CH2]C(C)(CC(F)(F)F)C(=O)OC + [H] | 102.5
hydroxymethyl: COC(=O)C(C)(C)CCO | [CH2]C(C)(CCO)C(=O)OC + [H] | 102.2
methoxycarbonyl: COC(=O)CC(C)(C)C(=O)OC | [CH2]C(C)(CC(=O)OC)C(=O)OC + [H] | 102.4
fluoro: COC(=O)C(C)(C)CF | [CH2]C(C)(CF)C(=O)OC + [H] | 102.7

Exchange of chlorine for hydroxyl with O

substituent: molecule | product | reaction enthalpy (kcal/mol)
4-cyanophenyl: N#Cc1ccc(C(Cl)CBr)cc1 | N#Cc1ccc(C(O)CBr)cc1 + Cl | 2.3
H: ClCCBr | OCCBr + Cl | 4.5
trifluoromethyl: FC(F)(F)C(Cl)CBr | OC(CBr)C(F)(F)F + Cl | 0.9
isopropenyl: C=C(C)C(Cl)CBr | C=C(C)C(O)CBr + Cl | 4.1
methylsulfonyl: CS(=O)(=O)C(Cl)CBr | CS(=O)(=O)C(O)CBr + Cl | 0.3
ethynyl: C#CC(Cl)CBr | C#CC(O)CBr + Cl | 2.5

Proton affinity

substituent: molecule | product | proton affinity (kcal/mol)
methylthio: CSc1nccc(N)n1 | CSc1nc(N)cc[nH+]1 | 230.8
nitro: Nc1ccnc([N+](=O)[O-])n1 | Nc1cc[nH+]c([N+](=O)[O-])n1 | 215.8
amino: Nc1ccnc(N)n1 | Nc1cc[nH+]c(N)n1 | 231.9
carbamoyl: NC(=O)c1nccc(N)n1 | NC(=O)c1nc(N)cc[nH+]1 | 231.8
dimethylamino: CN(C)c1nccc(N)n1 | CN(C)c1nc(N)cc[nH+]1 | 237.4
methyl: Cc1nccc(N)n1 | Cc1nc(N)cc[nH+]1 | 231.5
aminomethyl: NCc1nccc(N)n1 | NCc1nc(N)cc[nH+]1 | 238.4
mercapto: Nc1ccnc(S)n1 | Nc1cc[nH+]c(S)n1 | 226.4